Geometry of COCC(=O)/C=C/[C@H](O)CCO, C8H14O4 (computed, gas phase, Å, at the energy minimum)

Rotational constants (GHz): 1.305, 0.548, 0.475

26
COCC(=O)/C=C/[C@H](O)CCO C8H14O4
C -2.5902 -0.9528 0.7958
O -2.4626 0.2606 0.0839
C -2.5189 0.0518 -1.3103
C -1.3457 -0.7540 -1.8690
O -1.5701 -1.7042 -2.5962
C 0.0364 -0.3649 -1.5401
C 0.3571 0.7364 -0.8531
C 1.7618 1.1442 -0.5140
O 2.7362 0.2768 -1.0466
C 1.9121 1.3225 1.0023
C 1.5314 0.0956 1.8031
O 2.3841 -0.9783 1.3985
H -3.5264 -1.4576 0.5430
H -2.5874 -0.7046 1.8532
H -1.7598 -1.6329 0.5822
H -3.4297 -0.4823 -1.5934
H -2.5278 1.0389 -1.7732
H 0.8084 -1.0188 -1.9236
H -0.4250 1.3877 -0.4793
H 1.9423 2.1178 -0.9778
H 2.8135 -0.4636 -0.4339
H 1.2797 2.1504 1.3297
H 2.9479 1.5907 1.2117
H 0.4861 -0.1657 1.6188
H 1.6568 0.2936 2.8696
H 2.0897 -1.7871 1.8187